# Computed bond dissociation enthalpies of CC(C)(C)c1nc([N+](=O)[O-])cs1 (isolated molecules, 298.15 K, ±0.02 eV)

bond: radicals formed | bond dissociation enthalpy (eV)
- C-H: CC(C)(C)c1nc([N+](=O)[O-])[c]s1 + hydrogen atom ([H]) | 5.225
- C-C: tert-butyl radical (C[C](C)C) + O=[N+]([O-])c1cs[c]n1 | 4.504
- C-H: [CH2]C(C)(C)c1nc([N+](=O)[O-])cs1 + hydrogen atom ([H]) | 4.418
- C-C: methyl radical ([CH3]) + C[C](C)c1nc([N+](=O)[O-])cs1 | 3.181
- C-N: CC(C)(C)c1n[c]cs1 + O=[N+][O-] | 3.089